Calculated bonds broken and formed (gas phase, 298.15 K, bond dissociation enthalpies in kJ/mol, from a machine-learned potential, ±2 kJ/mol):

CC(=O)Oc1ncc(S)cn1 + CCl (chloromethane) → COc1ncc(S)cn1 + CC(=O)Cl (acetyl chloride)
Broken: O-C in CC(=O)Oc1ncc(S)cn1 337, C-Cl in CCl (chloromethane) 350
Formed: O-C in COc1ncc(S)cn1 312, C-Cl in CC(=O)Cl (acetyl chloride) 352
ΔH = 687 - 664 = 23 kJ/mol

CC(=O)c1cnc(C#N)nc1 + S (hydrogen sulfide) → CS (methanethiol) + N#Cc1ncc(C=O)cn1
Broken: C-C in CC(=O)c1cnc(C#N)nc1 364, S-H in S (hydrogen sulfide) 380
Formed: C-S in CS (methanethiol) 311, C-H in N#Cc1ncc(C=O)cn1 383
ΔH = 744 - 694 = 50 kJ/mol

CC(=O)c1cnc(C(C)=O)nc1 + OO (hydrogen peroxide) → CO (methanol) + CC(=O)c1ncc(C(=O)O)cn1
Broken: C-C in CC(=O)c1cnc(C(C)=O)nc1 362, O-O in OO (hydrogen peroxide) 210
Formed: C-O in CO (methanol) 384, C-O in CC(=O)c1ncc(C(=O)O)cn1 462
ΔH = 572 - 846 = -274 kJ/mol

CC(=O)c1cnc(C(C)C)nc1 + ClCl (chlorine) → Cl (hydrogen chloride) + CC(C)c1ncc(C(=O)CCl)cn1
Broken: H-C in CC(=O)c1cnc(C(C)C)nc1 404, Cl-Cl in ClCl (chlorine) 242
Formed: H-Cl in Cl (hydrogen chloride) 431, C-Cl in CC(C)c1ncc(C(=O)CCl)cn1 314
ΔH = 646 - 745 = -99 kJ/mol

CC(=O)c1cnc(C(N)=O)nc1 + Cl (hydrogen chloride) → NC(=O)c1ncc(Cl)cn1 + CC=O (acetaldehyde)
Broken: C-C in CC(=O)c1cnc(C(N)=O)nc1 411, Cl-H in Cl (hydrogen chloride) 431
Formed: C-Cl in NC(=O)c1ncc(Cl)cn1 405, C-H in CC=O (acetaldehyde) 373
ΔH = 842 - 778 = 64 kJ/mol

CC(=O)c1cnc(C=O)nc1 + N (ammonia) → CC(N)=O (acetamide) + O=Cc1ncccn1
Broken: C-C in CC(=O)c1cnc(C=O)nc1 409, N-H in N (ammonia) 449
Formed: C-N in CC(N)=O (acetamide) 410, C-H in O=Cc1ncccn1 480
ΔH = 858 - 890 = -32 kJ/mol